Proton affinities (computed, isolated molecules, 298.15 K, machine-learned potential, ±0.5 kcal/mol)

CCC(=CC(N)=O)C1CC1

ion formed	atom	proton affinity (kcal/mol)
CCC(=CC(N)=[OH+])C1CC1	O	221.5

CCC=C(N)C1CC1

ion formed	atom	proton affinity (kcal/mol)
CCC=C([NH3+])C1CC1	N	216.2

CN(C)C(=C[Si](C)(C)C)C1CC1

ion formed	atom	proton affinity (kcal/mol)
C[NH+](C)C(=C[Si](C)(C)C)C1CC1	N	230.7